Computed bonds broken and formed (isolated molecules, 298.15 K, bond dissociation enthalpies in kcal/mol, machine-learned potential, ±0.5 kcal/mol)

CC(C)CNCC(N)=O + hydrogen peroxide, OO → 2-propanol, CC(C)O + NC(=O)CNCO: ΔH -56.5 kcal/mol
  broken: C-C in CC(C)CNCC(N)=O 81.7, O-O in hydrogen peroxide, OO 50.1
  formed: C-O in 2-propanol, CC(C)O 95.4, C-O in NC(=O)CNCO 92.9

CC(C)CNCCl + hydrogen, [H][H] → NCCl + isobutane, CC(C)C: ΔH -14.2 kcal/mol
  broken: N-C in CC(C)CNCCl 87.4, H-H in hydrogen, [H][H] 104.1
  formed: N-H in NCCl 103.9, C-H in isobutane, CC(C)C 101.8

CC(C)CNCF + chloromethane, CCl → CCNCF + CC(C)Cl: ΔH -3.6 kcal/mol
  broken: C-C in CC(C)CNCF 82.5, C-Cl in chloromethane, CCl 83.6
  formed: C-C in CCNCF 84.4, C-Cl in CC(C)Cl 85.3

CC(C)CNCN + methane, C → isobutane, CC(C)C + CNCN: ΔH 4.1 kcal/mol
  broken: C-C in CC(C)CNCN 80.2, C-H in methane, C 104.7
  formed: C-C in isobutane, CC(C)C 88.2, C-H in CNCN 92.6